Calculated conformers (gas phase, atoms numbered as in the SMILES, hydrogens last, machine-learned potential, ±0.004 eV)

CN(C)C/C=N/CN

conformer  shape                                                                      ΔE (eV)
1          C1-N2-C4-C5 168°; N2-C4-C5-N6 132°; C5-N6-C7-N8 127°; N6-C7-N8-H20 -61°    0.000
2          C1-N2-C4-C5 71°; N2-C4-C5-N6 -124°; C5-N6-C7-N8 127°; N6-C7-N8-H20 -60°    0.006
3          C1-N2-C4-C5 -59°; N2-C4-C5-N6 120°; C5-N6-C7-N8 125°; N6-C7-N8-H20 -60°    0.085
4          C1-N2-C4-C5 167°; N2-C4-C5-N6 128°; C5-N6-C7-N8 120°; N6-C7-N8-H20 175°    0.094
5          C1-N2-C4-C5 169°; N2-C4-C5-N6 130°; C5-N6-C7-N8 -122°; N6-C7-N8-H20 -173°  0.105

CN(C)C/C=N\CN

conformer  shape                                                                     ΔE (eV)
1          C1-N2-C4-C5 -71°; N2-C4-C5-N6 168°; C5-N6-C7-N8 176°; N6-C7-N8-H20 -58°   0.000
2          C1-N2-C4-C5 -70°; N2-C4-C5-N6 163°; C5-N6-C7-N8 177°; N6-C7-N8-H20 -58°   0.000
3          C1-N2-C4-C5 -169°; N2-C4-C5-N6 -163°; C5-N6-C7-N8 173°; N6-C7-N8-H20 55°  0.003
4          C1-N2-C4-C5 64°; N2-C4-C5-N6 60°; C5-N6-C7-N8 154°; N6-C7-N8-H20 -59°     0.040

CN(C)C/C=N/CO

conformer  shape                                                                   ΔE (eV)
1          C1-N2-C4-C5 168°; N2-C4-C5-N6 132°; C5-N6-C7-O8 127°; N6-C7-O8-H20 48°  0.000
2          C1-N2-C4-C5 69°; N2-C4-C5-N6 -131°; C5-N6-C7-O8 127°; N6-C7-O8-H20 46°  0.010
3          C1-N2-C4-C5 -61°; N2-C4-C5-N6 119°; C5-N6-C7-O8 127°; N6-C7-O8-H20 48°  0.089

CN(C)C/C=N/CS

conformer  shape                                                                        ΔE (eV)
1          C1-N2-C4-C5 70°; N2-C4-C5-N6 -126°; C5-N6-C7-S8 -108°; N6-C7-S8-H20 -61°     0.000
2          C1-N2-C4-C5 168°; N2-C4-C5-N6 131°; C5-N6-C7-S8 -113°; N6-C7-S8-H20 69°      0.025
3          C1-N2-C4-C5 -168°; N2-C4-C5-N6 -130°; C5-N6-C7-S8 -113°; N6-C7-S8-H20 -179°  0.077
4          C1-N2-C4-C5 65°; N2-C4-C5-N6 113°; C5-N6-C7-S8 110°; N6-C7-S8-H20 60°        0.085

CN(C)C/C=N/CS(C)(=O)=O

conformer  shape                                                                     ΔE (eV)
1          C1-N2-C4-C5 171°; N2-C4-C5-N6 132°; C5-N6-C7-S8 102°; N6-C7-S8-C9 59°     0.000
2          C1-N2-C4-C5 168°; N2-C4-C5-N6 132°; C5-N6-C7-S8 -103°; N6-C7-S8-C9 -59°   0.036
3          C1-N2-C4-C5 -63°; N2-C4-C5-N6 -109°; C5-N6-C7-S8 -94°; N6-C7-S8-C9 -57°   0.081
4          C1-N2-C4-C5 -66°; N2-C4-C5-N6 -114°; C5-N6-C7-S8 -101°; N6-C7-S8-C9 -57°  0.082

CN(C)C/C=N\CS(C)(=O)=O

conformer  shape                                                                   ΔE (eV)
1          C1-N2-C4-C5 167°; N2-C4-C5-N6 146°; C5-N6-C7-S8 88°; N6-C7-S8-C9 57°    0.000
2          C1-N2-C4-C5 -167°; N2-C4-C5-N6 -155°; C5-N6-C7-S8 96°; N6-C7-S8-C9 57°  0.011
3          C1-N2-C4-C5 66°; N2-C4-C5-N6 63°; C5-N6-C7-S8 96°; N6-C7-S8-C9 57°      0.017